Calculated geometry and vibrations of F[C@@]1(/N=N/[C@H]2C[C@@H]3OCCC[C@@H]3N2)C[C@H]2SCCCC[C@H]2CS1, C16H26FN3OS2 (gas phase, Å, at the energy minimum):

Vibrational wavenumbers, cm⁻¹: 11, 21, 29, 50, 73, 95, 104, 117, 165, 174, 191, 211, 231, 236, 244, 265, 268, 286, 322, 330, 340, 355, 361, 385, 412, 437, 451, 480, 500, 510, 554, 560, 585, 618, 630, 661, 687, 700, 723, 754, 774, 788, 811, 826, 833, 860, 873, 879, 896, 897, 909, 917, 939, 950, 978, 981, 989, 1013, 1018, 1031, 1048, 1057, 1064, 1085, 1090, 1091, 1113, 1124, 1132, 1144, 1159, 1164, 1175, 1183, 1198, 1202, 1224, 1235, 1256, 1258, 1260, 1278, 1279, 1291, 1297, 1300, 1312, 1314, 1328, 1334, 1352, 1355, 1368, 1374, 1376, 1382, 1383, 1386, 1390, 1400, 1405, 1408, 1417, 1456, 1466, 1469, 1469, 1476, 1480, 1488, 1492, 1495, 1502, 1509, 1599, 2969, 2974, 3000, 3009, 3018, 3022, 3030, 3032, 3044, 3048, 3049, 3051, 3059, 3065, 3072, 3075, 3075, 3080, 3098, 3104, 3105, 3105, 3111, 3119, 3142, 3538
Zero-point energy: 1101.6 kJ/mol
Entropy at 298.15 K (vibrations below 60 cm^-1 counted as 60): 629.2 J/(mol K)
Rotational constants (GHz): 0.668, 0.085, 0.083

49
F[C@@]1(/N=N/[C@H]2C[C@@H]3OCCC[C@@H]3N2)C[C@H]2SCCCC[C@H]2CS1
F -2.246 -2.007 -0.338
C -1.229 -1.105 -0.123
N -0.104 -1.613 -0.920
N 0.906 -0.902 -0.836
C 2.044 -1.451 -1.607
C 2.549 -0.363 -2.570
C 3.934 0.017 -2.057
O 4.873 -0.703 -2.833
C 6.178 -0.673 -2.281
C 6.206 -1.362 -0.931
C 5.273 -0.629 0.024
C 3.898 -0.434 -0.595
N 3.149 -1.684 -0.704
C -1.681 0.262 -0.598
C -2.847 0.878 0.181
S -4.411 0.048 -0.260
C -5.547 1.386 0.176
C -6.040 1.380 1.621
C -4.989 1.008 2.664
C -3.630 1.700 2.501
C -2.563 0.955 1.685
C -2.278 -0.425 2.266
S -0.747 -1.137 1.616
H 1.719 -2.369 -2.096
H 2.616 -0.726 -3.591
H 1.872 0.490 -2.544
H 4.143 1.090 -2.134
H 6.819 -1.174 -3.003
H 6.516 0.368 -2.184
H 5.880 -2.393 -1.060
H 7.225 -1.372 -0.540
H 5.689 0.356 0.253
H 5.178 -1.160 0.972
H 3.344 0.328 -0.030
H 2.843 -2.048 0.189
H -1.949 0.174 -1.653
H -0.812 0.916 -0.514
H -2.959 1.898 -0.195
H -6.391 1.302 -0.508
H -5.041 2.323 -0.062
H -6.435 2.376 1.841
H -6.876 0.686 1.713
H -4.853 -0.073 2.660
H -5.395 1.257 3.646
H -3.200 1.858 3.493
H -3.769 2.698 2.074
H -1.638 1.536 1.782
H -2.131 -0.368 3.345
H -3.093 -1.118 2.066